Bonds broken and formed (calculated, gas phase, 298.15 K, bond dissociation enthalpies in kcal/mol, machine-learned potential, ±0.5 kcal/mol)

O=CC=Cc1ccc(Cl)cc1 + hydrogen bromide, Br -> O=CBr + C=Cc1ccc(Cl)cc1; broken C-C in O=CC=Cc1ccc(Cl)cc1 98.1, Br-H in hydrogen bromide, Br 87.2; formed C-Br in O=CBr 67.7, C-H in C=Cc1ccc(Cl)cc1 111.0; ΔH 185.3 - 178.7 = 6.6 kcal/mol